# Reaction thermochemistry, calculated (gas phase, 298.15 K, ±3 kJ/mol)

reaction,type,heat of reaction (kJ/mol)
CC(C)c1cccc2cc(O)[nH]c12 + chlorine (ClCl) ⇌ CC(C)c1cc(Cl)cc2cc(O)[nH]c12 + hydrogen chloride (Cl),chlorination of the aromatic ring,-125
FC(F)(F)C=CCC1CCC1 + water (O) ⇌ OC(CCC1CCC1)C(F)(F)F,addition of water to the C=C bond,-43
CC#CCC(=O)C(O)c1ccccc1 + chlorine (ClCl) ⇌ CC#CCC(=O)C(O)(Cl)c1ccccc1 + hydrogen chloride (Cl),chlorination of a saturated carbon,-129
CC(C)(CC#N)C(N)=O + water (O) ⇌ CC(C)(CC(N)=O)C(N)=O,addition of water to the C≡N bond,-79
CCC1CCCC(S(C)(=O)=O)N1 + chlorine (ClCl) ⇌ CS(=O)(=O)C1CCCC(CCCl)N1 + hydrogen chloride (Cl),chlorination of a saturated carbon,-117
N#CCCNC(=O)CC(F)(F)F + methane (C) ⇌ CCC#N + CNC(=O)CC(F)(F)F,exchange of groups with methane,19